Computed positions (Å) and forces (kcal/mol/Å, ±0.2), distorted molecules. Atoms in the order of the SMILES, hydrogens last

C=C/C=N\S(C)(=O)=O

Energy above the relaxed shape: 51.0 kcal/mol

15
positions, forces
C -1.278 0.359 2.813 -64.6 -18.8 73.5
C -0.827 0.405 1.602 66.7 45.2 -75.4
C -0.431 -0.762 0.756 -199.8 -12.2 317.8
N 0.117 -0.936 -0.226 146.9 -45.2 -264.5
S 0.658 0.359 -1.097 -86.2 80.4 -41.4
C 1.192 -0.287 -2.657 -43.5 -192.1 135.4
O 1.718 0.973 -0.391 26.1 1.2 7.5
O -0.535 1.203 -1.420 55.2 -43.4 16.3
H -1.544 1.261 3.438 16.1 -24.4 -22.8
H -1.691 -0.601 3.223 16.9 18.7 -6.2
H -0.461 1.370 1.220 -9.9 -7.1 2.3
H -0.904 -1.689 1.328 25.3 24.9 -25.6
H 0.345 -0.883 -3.069 15.1 19.8 0.8
H 1.972 -1.085 -2.280 -25.8 34.9 -27.3
H 1.580 0.401 -3.180 61.5 118.1 -90.3

C=CC/C=C\C=N\C#CC

Energy above the relaxed shape: 245.8 kcal/mol

21
positions, forces
C -2.292 -1.586 -2.228 88.2 -29.3 -119.5
C -2.684 -1.478 -1.041 -108.9 37.0 42.4
C -2.000 -1.779 0.165 126.1 244.1 -57.6
C -0.703 -2.325 0.157 170.8 30.9 -33.6
C 0.713 -1.728 0.110 -174.8 -92.6 9.2
C 0.880 -0.429 0.392 -137.6 171.2 36.5
N 1.834 0.311 0.535 172.0 5.6 -23.6
C 2.313 1.557 0.585 -139.0 -507.3 -90.6
C 2.454 2.581 0.852 95.3 572.0 111.8
C 2.710 4.216 0.922 -357.3 -146.1 453.9
H -2.831 -1.512 -3.150 -16.7 13.0 2.9
H -1.265 -1.849 -2.428 9.0 -7.5 -0.8
H -3.718 -1.072 -1.102 9.6 -13.3 34.3
H -1.884 -0.652 0.966 -7.5 -54.8 -59.4
H -2.456 -2.170 0.825 -156.2 -137.0 183.7
H -0.789 -3.332 -0.101 17.2 -43.6 -5.3
H 1.551 -2.310 0.040 39.9 -41.7 -7.6
H -0.107 0.396 0.610 19.4 -68.5 -19.9
H 3.277 4.374 1.925 -16.2 -9.0 -37.1
H 1.587 4.656 1.331 77.1 -13.4 -60.0
H 3.272 4.300 0.326 289.5 90.3 -359.7